## Bonds broken and formed (calculated, isolated molecules, 298.15 K, bond dissociation enthalpies in kJ/mol, ±3 kJ/mol)

CC(=O)C(NC(=O)c1ccccc1)S(C)(=O)=O + ammonia, N -> CS(=O)(=O)C(NC(=O)c1ccccc1)C(N)=O + methane, C; broken C-C in CC(=O)C(NC(=O)c1ccccc1)S(C)(=O)=O 379.8, N-H in ammonia, N 448.6; formed C-N in CS(=O)(=O)C(NC(=O)c1ccccc1)C(N)=O 449.2, C-H in methane, C 438.0; ΔH 828.4 - 887.2 = -58.8 kJ/mol

CC(=O)NC(Br)NC(=O)c1ccccc1 + hydrogen, [H][H] -> CC(=O)NC(Br)NC=O + benzene, c1ccccc1; broken C-C in CC(=O)NC(Br)NC(=O)c1ccccc1 434.1, H-H in hydrogen, [H][H] 435.4; formed C-H in CC(=O)NC(Br)NC=O 400.3, C-H in benzene, c1ccccc1 471.0; ΔH 869.5 - 871.3 = -1.8 kJ/mol